# Calculated conformers (isolated molecules, atoms numbered as in the SMILES, hydrogens last, ±0.4 kJ/mol)

## C[C@H](N(O)[C@@]12OCC[C@H]1CCC[C@H]2COc1cnon1)S(C)(=O)=O

| conformer | shape | energy above the lowest (kJ/mol) |
| --- | --- | --- |
| 1 | C1-C2-N3-O4 -37°; C2-N3-O4-H29 86°; C2-N3-C5-O6 -79°; C12-C13-C14-O15 -66°; C13-C14-O15-C16 -79°; N3 on C5 axial; O6 on C5 equatorial; C8 on C9 equatorial; C14 on C13 equatorial; hydrogen bond O4-H···O6 2.00 Å | 0.00 |
| 2 | C1-C2-N3-O4 -164°; C2-N3-O4-H29 94°; C2-N3-C5-O6 0°; C12-C13-C14-O15 -171°; C13-C14-O15-C16 73°; N3 on C5 axial; O6 on C5 equatorial; C8 on C9 equatorial; C14 on C13 equatorial; hydrogen bond O4-H···O23 2.14 Å | 25.79 |
| 3 | C1-C2-N3-O4 -84°; C2-N3-O4-H29 167°; C2-N3-C5-O6 -166°; C12-C13-C14-O15 -178°; C13-C14-O15-C16 71°; N3 on C5 axial; O6 on C5 equatorial; C8 on C9 equatorial; C14 on C13 equatorial; hydrogen bond O4-H···O6 2.02 Å | 29.48 |
| 4 | C1-C2-N3-O4 -62°; C2-N3-O4-H29 -101°; C2-N3-C5-O6 14°; C12-C13-C14-O15 -68°; C13-C14-O15-C16 179° | 36.52 |

## CC(=O)[C@H]1N[C@H](C)C[C@H]1/N=N/[C@@H]1CCCC[C@H](C(=O)O)CC1

| conformer | shape | energy above the lowest (kJ/mol) |
| --- | --- | --- |
| 1 | C1-C2-C4-N5 171°; C8-C9-N10-N11 -135°; N10-N11-C12-C13 -128°; C16-C17-C18-O19 107°; C17-C18-O20-H45 179°; hydrogen bond N5-H···O3 2.20 Å | 0.00 |
| 2 | C1-C2-C4-N5 171°; C8-C9-N10-N11 -126°; N10-N11-C12-C13 -119°; C16-C17-C18-O19 -128°; C17-C18-O20-H45 180°; hydrogen bond N5-H···O3 2.20 Å | 2.54 |
| 3 | C1-C2-C4-N5 169°; C8-C9-N10-N11 -135°; N10-N11-C12-C13 -124°; C16-C17-C18-O19 -128°; C17-C18-O20-H45 179°; hydrogen bond N5-H···O3 2.20 Å | 2.83 |
| 4 | C1-C2-C4-N5 -16°; C8-C9-N10-N11 -117°; N10-N11-C12-C13 131°; C16-C17-C18-O19 -138°; C17-C18-O20-H45 178° | 3.05 |
| 5 | C1-C2-C4-N5 -15°; C8-C9-N10-N11 -124°; N10-N11-C12-C13 -123°; C16-C17-C18-O19 117°; C17-C18-O20-H45 -180° | 7.18 |

## C/N=C(\C)Cc1ccc(C(F)(F)F)cc1

| conformer | shape | energy above the lowest (kJ/mol) |
| --- | --- | --- |
| 1 | N2-C3-C5-C6 111°; C3-C5-C6-C7 -65°; C8-C9-C10-F11 43° | 0.00 |
| 2 | N2-C3-C5-C6 110°; C3-C5-C6-C7 116°; C8-C9-C10-F11 -129° | 0.08 |
| 3 | N2-C3-C5-C6 -112°; C3-C5-C6-C7 -120°; C8-C9-C10-F11 -61° | 0.30 |
| 4 | N2-C3-C5-C6 112°; C3-C5-C6-C7 110°; C8-C9-C10-F11 -172° | 0.37 |
| 5 | N2-C3-C5-C6 -108°; C3-C5-C6-C7 -115°; C8-C9-C10-F11 -18° | 0.46 |

## CCOC

| conformer | shape | energy above the lowest (kJ/mol) |
| --- | --- | --- |
| 1 | C1-C2-O3-C4 179° | 0.00 |
| 2 | C1-C2-O3-C4 -75° | 5.48 |